Computed electron affinities of radicals (isolated molecules, 298.15 K, ±0.5 kcal/mol):

radical: anion; electron affinity (kcal/mol)
CN(C=CC[NH])CN: CN(C=CC[NH-])CN; 19.0
CC1CCN(C[NH])C1: CC1CCN(C[NH-])C1; 23.8
CN(C=CCN)C[NH]: CN(C=CCN)C[NH-]; 31.0
COC(=S)[CH]C=O: COC(=S)[CH-]C=O; 69.1
OCCC1=NN=C[N]1: OCCc1nnc[n-]1; 83.5